Calculated bond dissociation enthalpy by substituent (isolated molecules, 298.15 K, ±2 kJ/mol):

substituent	molecule	product	bond dissociation enthalpy (kJ/mol)
cyclobutyl	OCC(CC1CCC1)C1CCC1	[O]CC(CC1CCC1)C1CCC1 + [H]	436
dimethylphosphino	CP(C)CC(CO)C1CCC1	CP(C)CC(C[O])C1CCC1 + [H]	436
carboxy	O=C(O)CC(CO)C1CCC1	[O]CC(CC(=O)O)C1CCC1 + [H]	439
isopropenyl	C=C(C)CC(CO)C1CCC1	C=C(C)CC(C[O])C1CCC1 + [H]	441
2-thienyl	OCC(Cc1cccs1)C1CCC1	[O]CC(Cc1cccs1)C1CCC1 + [H]	442